## Computed conformers of O=C(CCO)O/N=C/CF (isolated molecules, atoms numbered as in the SMILES, hydrogens last, ±0.004 eV)

conformer: shape | energy above the lowest (eV)
1: O1-C2-C3-C4 -8°; C2-C3-C4-O5 64°; C3-C4-O5-H15 -66°; O1-C2-O6-N7 -2°; C2-O6-N7-C8 179°; hydrogen bond O5-H···O1 2.18 Å | 0.000
2: O1-C2-C3-C4 6°; C2-C3-C4-O5 -63°; C3-C4-O5-H15 67°; O1-C2-O6-N7 3°; C2-O6-N7-C8 -178°; hydrogen bond O5-H···O1 2.19 Å | 0.002
3: O1-C2-C3-C4 3°; C2-C3-C4-O5 -64°; C3-C4-O5-H15 68°; O1-C2-O6-N7 179°; C2-O6-N7-C8 178°; hydrogen bond O5-H···O1 2.19 Å | 0.012
4: O1-C2-C3-C4 3°; C2-C3-C4-O5 -63°; C3-C4-O5-H15 67°; O1-C2-O6-N7 180°; C2-O6-N7-C8 -180°; hydrogen bond O5-H···O1 2.18 Å | 0.078
5: O1-C2-C3-C4 0°; C2-C3-C4-O5 -180°; C3-C4-O5-H15 180°; O1-C2-O6-N7 1°; C2-O6-N7-C8 -179° | 0.110